Conformers (computed, isolated molecules, atoms numbered as in the SMILES, hydrogens last, machine-learned potential, ±0.1 kcal/mol)

CP(C)C[SiH2]c1ccccc1:

conformer,shape,ΔE (kcal/mol)
1,C1-P2-C4-Si5 83°; P2-C4-Si5-C6 -60°; C4-Si5-C6-C7 -73°,0.00
2,C1-P2-C4-Si5 179°; P2-C4-Si5-C6 -71°; C4-Si5-C6-C7 -98°,0.55
3,C1-P2-C4-Si5 78°; P2-C4-Si5-C6 -179°; C4-Si5-C6-C7 -84°,0.77
4,C1-P2-C4-Si5 73°; P2-C4-Si5-C6 177°; C4-Si5-C6-C7 61°,0.85
5,C1-P2-C4-Si5 -179°; P2-C4-Si5-C6 -66°; C4-Si5-C6-C7 -69°,0.86

OC/C=C/[C@H]1CO1:

conformer,shape,ΔE (kcal/mol)
1,H8-O1-C2-C3 58°; O1-C2-C3-C4 -122°; C3-C4-C5-C6 151°,0.00
2,H8-O1-C2-C3 65°; O1-C2-C3-C4 5°; C3-C4-C5-C6 -70°,0.78
3,H8-O1-C2-C3 178°; O1-C2-C3-C4 -1°; C3-C4-C5-C6 -71°,1.04
4,H8-O1-C2-C3 -64°; O1-C2-C3-C4 -118°; C3-C4-C5-C6 -70°,1.82
5,H8-O1-C2-C3 -57°; O1-C2-C3-C4 120°; C3-C4-C5-C6 38°,2.15

15
OC/C=C/[C@H]1CO1 conformer 1, 0.00 kcal/mol
O 1.119 -0.273 -3.047
C -0.041 0.041 -2.287
C 0.303 0.451 -0.893
C -0.154 -0.174 0.193
C 0.179 0.235 1.566
C -0.752 -0.005 2.671
O 0.395 -0.834 2.501
H 1.587 -0.973 -2.586
H -0.519 0.860 -2.822
H -0.739 -0.801 -2.266
H 0.978 1.295 -0.789
H -0.813 -1.032 0.097
H 0.882 1.054 1.664
H -0.728 0.644 3.537
H -1.699 -0.488 2.462

15
OC/C=C/[C@H]1CO1 conformer 2, 0.78 kcal/mol
O 1.426 -1.767 -1.683
C 1.111 -1.896 -0.311
C 0.478 -0.680 0.292
C 0.123 0.404 -0.394
C -0.515 1.583 0.233
C -1.893 1.530 0.735
O -0.780 1.503 1.631
H 2.105 -1.095 -1.767
H 0.423 -2.739 -0.242
H 1.998 -2.166 0.270
H 0.305 -0.702 1.362
H 0.281 0.450 -1.465
H -0.145 2.551 -0.087
H -2.489 2.432 0.774
H -2.430 0.593 0.654

15
OC/C=C/[C@H]1CO1 conformer 3, 1.04 kcal/mol
O -0.845 -0.347 -2.516
C -0.177 0.789 -1.997
C -0.024 0.660 -0.520
C -0.475 -0.368 0.195
C -0.300 -0.463 1.660
C 1.013 -0.716 2.265
O 0.427 0.587 2.294
H -0.956 -0.222 -3.459
H 0.814 0.897 -2.452
H -0.737 1.703 -2.219
H 0.485 1.473 -0.016
H -1.000 -1.180 -0.292
H -1.170 -0.790 2.220
H 1.078 -1.208 3.227
H 1.867 -0.813 1.608

15
OC/C=C/[C@H]1CO1 conformer 4, 1.82 kcal/mol
O -2.677 -1.148 -0.498
C -1.373 -1.683 -0.301
C -0.414 -0.668 0.234
C 0.674 -0.264 -0.419
C 1.612 0.752 0.106
C 1.223 2.164 0.207
O 1.290 1.332 1.367
H -3.030 -0.896 0.357
H -1.418 -2.548 0.367
H -1.045 -2.033 -1.278
H -0.623 -0.243 1.210
H 0.914 -0.680 -1.392
H 2.668 0.538 -0.021
H 0.221 2.441 -0.094
H 1.980 2.936 0.156

CC(=O)CC#CCc1ccc(C(F)(F)F)cc1:

conformer,shape,ΔE (kcal/mol)
1,C1-C2-C4-C5 -36°; C6-C7-C8-C9 -96°; C10-C11-C12-F13 -86°,0.00
2,C1-C2-C4-C5 36°; C6-C7-C8-C9 -108°; C10-C11-C12-F13 133°,0.04
3,C1-C2-C4-C5 -40°; C6-C7-C8-C9 79°; C10-C11-C12-F13 92°,0.07
4,C1-C2-C4-C5 37°; C6-C7-C8-C9 -78°; C10-C11-C12-F13 -40°,0.07
5,C1-C2-C4-C5 36°; C6-C7-C8-C9 92°; C10-C11-C12-F13 126°,0.12

C[Si](C)(C)[C@H](B(O)O)c1nc(C(N)=O)ccc1/C=N\O:

conformer,shape,ΔE (kcal/mol)
1,C1-Si2-C5-B6 169°; Si2-C5-B6-O7 -99°; C5-B6-O7-H31 -1°; C5-B6-O8-H32 -179°; Si2-C5-C9-N10 79°; hydrogen bond O7-H···N10 1.92 Å,0.00
2,C1-Si2-C5-B6 -71°; Si2-C5-B6-O7 -99°; C5-B6-O7-H31 -1°; C5-B6-O8-H32 -178°; Si2-C5-C9-N10 75°; hydrogen bond O7-H···N10 1.96 Å,0.75
3,C1-Si2-C5-B6 155°; Si2-C5-B6-O7 -136°; C5-B6-O7-H31 -4°; C5-B6-O8-H32 177°; Si2-C5-C9-N10 -112°,6.19
4,C1-Si2-C5-B6 32°; Si2-C5-B6-O7 51°; C5-B6-O7-H31 0°; C5-B6-O8-H32 -5°; Si2-C5-C9-N10 -115°,9.38

COC(=O)[C@]1([Si](C)(C)C)C[C@H]2CCCC[C@H]2[C@H]2CCO[C@H]21:

conformer,shape,ΔE (kcal/mol)
1,C1-O2-C3-O4 1°; O2-C3-C5-Si6 92°; C3-C5-Si6-C7 76°; C3 on C5 axial; Si6 on C5 equatorial; C12 on C11 equatorial; C15 on C16 axial; C18 on C17 equatorial; O20 on C21 axial; C10 on C11 axial; C17 on C16 equatorial,0.00
2,C1-O2-C3-O4 -1°; O2-C3-C5-Si6 -77°; C3-C5-Si6-C7 -154°; C3 on C5 axial; Si6 on C5 equatorial; C12 on C11 equatorial; C15 on C16 axial; C18 on C17 equatorial; O20 on C21 axial; C10 on C11 axial; C17 on C16 equatorial,0.38
3,C1-O2-C3-O4 -1°; O2-C3-C5-Si6 -80°; C3-C5-Si6-C7 -36°,5.51
4,C1-O2-C3-O4 0°; O2-C3-C5-Si6 -166°; C3-C5-Si6-C7 64°; C3 on C5 axial; Si6 on C5 equatorial; C12 on C11 equatorial; C15 on C16 axial; C18 on C17 equatorial; O20 on C21 axial; C10 on C11 axial; C17 on C16 equatorial,6.22

COC(=O)[C@]1([Si](C)(C)C)C[C@H]2CCCC[C@H]2[C@@H]2CCO[C@@H]21:

conformer,shape,ΔE (kcal/mol)
1,C1-O2-C3-O4 0°; O2-C3-C5-Si6 -94°; C3-C5-Si6-C7 164°,0.00
2,C1-O2-C3-O4 6°; O2-C3-C5-Si6 -67°; C3-C5-Si6-C7 -65°,2.29
3,C1-O2-C3-O4 1°; O2-C3-C5-Si6 -71°; C3-C5-Si6-C7 81°,2.72
4,C1-O2-C3-O4 -3°; O2-C3-C5-Si6 178°; C3-C5-Si6-C7 -63°,4.33